Relaxed molecules: calculated positions (bohr); atoms in the order of the SMILES, hydrogens last

## C=CC(C=C)N/C=C/SC

23
C=CC(C=C)N/C=C/SC
C 2.299 1.359 -3.657
C 2.554 1.275 -1.158
C 0.625 2.298 0.669
C 1.588 4.708 1.818
C 0.376 6.906 1.664
N 0.154 0.501 2.698
C -1.341 -1.599 2.295
C -2.139 -2.501 0.057
S -4.121 -5.152 -0.053
C -2.035 -7.429 -1.509
H 0.609 2.121 -4.523
H 3.762 0.669 -4.901
H 4.244 0.492 -0.302
H -1.128 2.697 -0.364
H 3.381 4.579 2.805
H -1.410 7.062 0.681
H 1.142 8.603 2.502
H -0.115 1.315 4.397
H -1.862 -2.592 4.005
H -1.652 -1.601 -1.710
H -3.113 -9.162 -1.764
H -0.414 -7.797 -0.302
H -1.404 -6.754 -3.346

## C=CC[C@@H]1N[C@H]1B(O)O

19
C=CC[C@@H]1N[C@H]1B(O)O
C 3.392 3.446 4.622
C 2.186 1.343 3.948
C 2.340 0.168 1.379
C -0.223 0.038 0.148
N -1.829 -2.040 0.953
C -0.839 -2.028 -1.683
B -2.679 -1.416 -3.889
O -2.271 -2.089 -6.347
O -4.823 -0.104 -3.326
H 4.615 4.431 3.311
H 3.199 4.232 6.498
H 0.966 0.390 5.293
H 3.059 -1.761 1.532
H 3.641 1.243 0.190
H -1.141 1.839 -0.178
H -3.662 -1.480 0.892
H 0.640 -3.419 -1.957
H -0.739 -3.016 -6.592
H -5.828 0.232 -4.797

## CCC[C@@H](C)Br

17
CCC[C@@H](C)Br
C -2.601 1.826 3.624
C -2.297 0.221 1.258
C 0.400 0.275 0.265
C 0.831 -1.228 -2.135
C 3.449 -0.876 -3.226
Br 0.313 -4.848 -1.475
H -2.056 3.781 3.271
H -4.551 1.823 4.282
H -1.419 1.111 5.150
H -2.839 -1.726 1.656
H -3.570 0.901 -0.220
H 0.923 2.232 -0.159
H 1.711 -0.388 1.715
H -0.613 -0.788 -3.530
H 3.713 -2.010 -4.918
H 3.723 1.110 -3.710
H 4.881 -1.414 -1.848

## CP(C)/N=C\C=C\Br

17
CP(C)/N=C\C=C\Br
C 0.633 -0.891 -3.175
P 2.146 -1.383 -0.090
C 2.488 -4.813 -0.231
N -0.491 -1.291 1.846
C -1.620 0.777 2.369
C -0.966 3.314 1.478
C -2.483 5.263 1.979
Br -1.780 8.570 0.930
H -1.055 -2.062 -3.356
H 0.117 1.084 -3.426
H 1.971 -1.400 -4.656
H 3.939 -5.284 -1.615
H 0.711 -5.716 -0.747
H 3.093 -5.508 1.608
H -3.252 0.674 3.626
H 0.776 3.580 0.439
H -4.233 5.086 3.015